## Acidities of CC(=O)C1CCCC(Cc2ccccc2)O1, computed (isolated molecules, 298.15 K, from a machine-learned potential, ±0.03 eV)

| ion formed | atom | deprotonation enthalpy (eV) |
| --- | --- | --- |
| [CH2-]C(=O)C1CCCC(Cc2ccccc2)O1 | C | 15.735 |
| CC(=O)[C-]1CCCC(Cc2ccccc2)O1 | C | 15.878 |